# Calculated vibrations (gas phase, harmonic)

## c1cncc(CC2CCCC2)c1, C11H15N

Frequencies (harmonic, cm-1): 28, 34, 60, 73, 169, 214, 282, 341, 405, 412, 469, 575, 609, 628, 643, 728, 763, 810, 828, 840, 866, 900, 918, 946, 964, 977, 983, 997, 1002, 1044, 1056, 1062, 1092, 1123, 1133, 1153, 1210, 1215, 1228, 1249, 1257, 1262, 1282, 1300, 1315, 1333, 1341, 1347, 1368, 1372, 1399, 1458, 1488, 1490, 1500, 1502, 1514, 1526, 1622, 1641, 3002, 3020, 3025, 3031, 3055, 3066, 3073, 3088, 3096, 3102, 3118, 3148, 3173, 3177, 3206
Zero-point energy: 626 kJ/mol
Entropy at 298.15 K (vibrations below 60 cm^-1 counted as 60): 435.3 J/(mol K)
Rotational constants (GHz): 2.388, 0.468, 0.446

## c1cncc(C[C@H]2N[C@H]3SCC[C@@H]23)c1, C11H14N2S

Frequencies (harmonic, cm-1): 29, 51, 61, 119, 172, 225, 266, 305, 344, 354, 408, 438, 485, 492, 562, 607, 646, 688, 700, 728, 758, 795, 820, 832, 853, 873, 907, 944, 951, 969, 972, 1005, 1005, 1036, 1043, 1062, 1080, 1107, 1124, 1129, 1148, 1177, 1193, 1214, 1220, 1246, 1251, 1264, 1271, 1293, 1302, 1327, 1349, 1362, 1368, 1375, 1422, 1460, 1482, 1489, 1500, 1514, 1620, 1641, 3029, 3037, 3058, 3064, 3086, 3095, 3104, 3108, 3127, 3148, 3175, 3179, 3208, 3511
Zero-point energy: 618 kJ/mol
Entropy at 298.15 K (vibrations below 60 cm^-1 counted as 60): 453.5 J/(mol K)
Rotational constants (GHz): 1.631, 0.329, 0.299

## c1cncc(C[C@H]2N[C@@H]3SCC[C@H]23)c1, C11H14N2S

Frequencies (harmonic, cm-1): 29, 32, 48, 100, 175, 202, 242, 317, 340, 365, 407, 416, 469, 509, 590, 607, 642, 670, 700, 729, 744, 809, 821, 842, 859, 891, 926, 947, 953, 967, 978, 1003, 1018, 1042, 1045, 1049, 1061, 1073, 1114, 1132, 1142, 1175, 1192, 1211, 1218, 1241, 1254, 1272, 1283, 1287, 1298, 1317, 1341, 1358, 1370, 1382, 1409, 1457, 1480, 1492, 1498, 1514, 1621, 1641, 3009, 3043, 3044, 3067, 3090, 3095, 3097, 3104, 3129, 3147, 3174, 3179, 3206, 3535
Zero-point energy: 617 kJ/mol
Entropy at 298.15 K (vibrations below 60 cm^-1 counted as 60): 456.3 J/(mol K)
Rotational constants (GHz): 1.454, 0.332, 0.311

## c1cncc(CCC[C@H]2CCN[C@@H]3CCCC[C@H]23)c1, C17H26N2

Frequencies (harmonic, cm-1): 11, 22, 33, 67, 88, 134, 160, 169, 189, 221, 248, 276, 299, 339, 348, 365, 379, 409, 417, 459, 473, 507, 528, 557, 595, 633, 636, 652, 728, 755, 763, 797, 804, 811, 840, 846, 866, 878, 894, 911, 933, 946, 958, 966, 982, 1002, 1009, 1015, 1026, 1042, 1048, 1056, 1061, 1071, 1084, 1101, 1106, 1116, 1133, 1145, 1150, 1167, 1195, 1204, 1215, 1223, 1238, 1250, 1260, 1274, 1287, 1297, 1304, 1316, 1330, 1338, 1346, 1362, 1367, 1373, 1376, 1376, 1379, 1383, 1390, 1395, 1406, 1408, 1415, 1458, 1479, 1484, 1486, 1494, 1495, 1496, 1499, 1501, 1510, 1514, 1516, 1621, 1641, 2987, 2994, 3008, 3014, 3018, 3019, 3022, 3025, 3029, 3032, 3034, 3036, 3062, 3064, 3074, 3076, 3078, 3080, 3086, 3087, 3089, 3146, 3172, 3178, 3205, 3508
Zero-point energy: 1072 kJ/mol
Entropy at 298.15 K (vibrations below 60 cm^-1 counted as 60): 546.8 J/(mol K)
Rotational constants (GHz): 0.720, 0.188, 0.176